# Calculated heats of reaction (gas phase, 298.15 K, machine-learned potential, ±0.03 eV)

| reaction | heat of reaction (eV) | ΔG (eV) |
| --- | --- | --- |
| CC (ethane) + O=COC(CCl)c1ccco1 ⇌ CC(=O)OC(CCl)c1ccco1 + C (methane) | -0.451 | -0.441 |
| CC(=O)OC(CF)C1CCC1Cl + Cl (hydrogen chloride) ⇌ CC(=O)OC(CF)C1CCC1 + ClCl (chlorine) | 1.410 | 1.368 |
| CC(=O)O (acetic acid) + OC(CF)CCF ⇌ CC(=O)OC(CF)CCF + O (water) | -0.101 | -0.047 |